**Reaction enthalpies from bond strengths, computed (gas phase, 298.15 K, bond dissociation enthalpies in kJ/mol, ±2 kJ/mol)**

CS(=O)(=O)CC=CCC#N + hydrogen peroxide, OO → N#CCC=CCO + CS(=O)(=O)O: ΔH -262.0 kJ/mol
  broken: C-S in CS(=O)(=O)CC=CCC#N 240.3, O-O in hydrogen peroxide, OO 209.5
  formed: C-O in N#CCC=CCO 333.5, S-O in CS(=O)(=O)O 378.3